Relaxed molecules: calculated positions (Å); atoms in the order of the SMILES, hydrogens last

## O=C(O)[C@H](CCO)Cc1ccc([N+](=O)[O-])cc1

Double bonds: O1=C2, N13=O14
Aromatic bonds: C9:C10, C9:C17, C10:C11, C11:C12, C12:C16, C16:C17

Angles: O1–C2–O3 122°, O1–C2–C4 124°, O3–C2–C4 114°, C2–C4–C5 109°, C2–C4–C8 114°, C5–C4–C8 111°, C4–C5–C6 114°, C5–C6–O7 113°, C4–C8–C9 113°, C8–C9–C10 120°, C8–C9–C17 121°, C10–C9–C17 119°, C9–C10–C11 121°, C10–C11–C12 118°, C11–C12–N13 119°, C11–C12–C16 122°, N13–C12–C16 119°, C12–N13–O14 118°, C12–N13–O15 118°, O14–N13–O15 125°, C12–C16–C17 119°, C9–C17–C16 121°

C4 [C@H]: H19, C5, C8 anticlockwise seen from C2

O1: at (1.112, 0.748, 2.401)
C2: at (0.210, 0.986, 1.635)
O3: at (-1.080, 0.948, 2.016)
C4: at (0.406, 1.424, 0.206)
C5: at (0.515, 2.955, 0.155)
C6: at (1.499, 3.529, 1.168)
O7: at (2.760, 2.892, 1.119)
C8: at (-0.679, 0.912, -0.745)
C9: at (-0.693, -0.589, -0.855)
C10: at (0.313, -1.246, -1.569)
C11: at (0.338, -2.628, -1.662)
C12: at (-0.661, -3.350, -1.027)
N13: at (-0.646, -4.814, -1.120)
O14: at (-1.533, -5.428, -0.546)
O15: at (0.253, -5.331, -1.767)
C16: at (-1.675, -2.735, -0.313)
C17: at (-1.683, -1.349, -0.232)
H18: at (-1.079, 0.706, 2.951)
H19: at (1.371, 1.011, -0.088)
H20: at (-0.470, 3.402, 0.316)
H21: at (0.838, 3.221, -0.853)
H22: at (1.080, 3.470, 2.177)
H23: at (1.668, 4.581, 0.949)
H24: at (2.680, 2.071, 1.615)
H25: at (-0.484, 1.344, -1.728)
H26: at (-1.652, 1.273, -0.417)
H27: at (1.084, -0.667, -2.062)
H28: at (1.108, -3.148, -2.211)
H29: at (-2.434, -3.337, 0.163)
H30: at (-2.464, -0.850, 0.323)

## C#CC=C=CC#C

Double bonds: C3=C4, C4=C5
Triple bonds: C1#C2, C6#C7

Angles: C1–C2–C3 178°, C2–C3–C4 123°, C3–C4–C5 179°, C4–C5–C6 123°, C5–C6–C7 178°

C1: at (2.241, -1.292, -2.051)
C2: at (1.616, -1.219, -1.021)
C3: at (0.909, -1.158, 0.217)
C4: at (-0.239, -0.539, 0.357)
C5: at (-1.396, 0.063, 0.510)
C6: at (-1.520, 1.435, 0.879)
C7: at (-1.664, 2.592, 1.188)
H8: at (2.784, -1.346, -2.961)
H9: at (1.354, -1.646, 1.075)
H10: at (-2.308, -0.500, 0.348)
H11: at (-1.778, 3.612, 1.459)

## NC/C=C/c1ccc(Cl)cc1

Double bond: C3=C4
Aromatic bonds: C5:C6, C5:C11, C6:C7, C7:C8, C8:C10, C10:C11

Angles: N1–C2–C3 110°, C2–C3–C4 124°, C3–C4–C5 127°, C4–C5–C6 119°, C4–C5–C11 123°, C6–C5–C11 118°, C5–C6–C7 122°, C6–C7–C8 119°, C7–C8–Cl9 120°, C7–C8–C10 121°, Cl9–C8–C10 119°, C8–C10–C11 119°, C5–C11–C10 121°

C3=C4 E: C2 and C5 on opposite sides

N1: at (-1.547, 0.925, -3.530)
C2: at (-0.875, -0.258, -2.992)
C3: at (-0.818, -0.169, -1.502)
C4: at (0.317, -0.255, -0.800)
C5: at (0.453, -0.177, 0.658)
C6: at (1.733, -0.171, 1.217)
C7: at (1.928, -0.089, 2.591)
C8: at (0.821, -0.015, 3.422)
Cl9: at (1.043, 0.081, 5.136)
C10: at (-0.467, -0.022, 2.898)
C11: at (-0.643, -0.104, 1.525)
H12: at (-0.991, 1.749, -3.347)
H13: at (-1.647, 0.851, -4.534)
H14: at (-1.471, -1.127, -3.279)
H15: at (0.136, -0.415, -3.382)
H16: at (-1.769, -0.004, -1.009)
H17: at (1.246, -0.394, -1.345)
H18: at (2.594, -0.229, 0.565)
H19: at (2.922, -0.086, 3.013)
H20: at (-1.316, 0.031, 3.563)
H21: at (-1.649, -0.119, 1.130)

## C[Si](C)(C)/C=N\CCO

Double bond: C5=N6

Angles: C1–Si2–C3 110°, C1–Si2–C4 109°, C1–Si2–C5 105°, C3–Si2–C4 111°, C3–Si2–C5 111°, C4–Si2–C5 111°, Si2–C5–N6 131°, C5–N6–C7 120°, N6–C7–C8 108°, C7–C8–O9 111°

C5=N6 Z: Si2 and C7 on the same side

C1: at (2.069, 1.420, -1.791)
Si2: at (0.565, 0.859, -0.841)
C3: at (-0.068, 2.259, 0.221)
C4: at (-0.748, 0.282, -2.040)
C5: at (1.175, -0.587, 0.237)
N6: at (0.583, -1.253, 1.154)
C7: at (-0.801, -0.954, 1.482)
C8: at (-1.508, -2.272, 1.745)
O9: at (-0.861, -2.993, 2.771)
H10: at (2.456, 0.621, -2.425)
H11: at (1.829, 2.268, -2.433)
H12: at (2.869, 1.729, -1.117)
H13: at (0.684, 2.567, 0.948)
H14: at (-0.301, 3.124, -0.403)
H15: at (-0.972, 1.988, 0.767)
H16: at (-1.668, -0.018, -1.539)
H17: at (-0.393, -0.568, -2.623)
H18: at (-0.994, 1.084, -2.737)
H19: at (2.209, -0.901, 0.063)
H20: at (-0.806, -0.366, 2.403)
H21: at (-1.324, -0.393, 0.702)
H22: at (-2.532, -2.094, 2.072)
H23: at (-1.542, -2.855, 0.819)
H24: at (0.079, -2.945, 2.563)